Conformers, calculated (isolated molecules, atoms numbered as in the SMILES, hydrogens last, ±0.004 eV)

CC(=O)NC(=S)NN(C)C

conformer: shape, relative energy (eV)
- 1: C1-C2-N4-C5 178°; C2-N4-C5-S6 -180°; N4-C5-N7-N8 180°; C5-N7-N8-C9 65°; hydrogen bond N7-H···O3 1.85 Å, 0.000
- 2: C1-C2-N4-C5 -179°; C2-N4-C5-S6 179°; N4-C5-N7-N8 -179°; C5-N7-N8-C9 118°; hydrogen bond N7-H···O3 1.85 Å, 0.013
- 3: C1-C2-N4-C5 0°; C2-N4-C5-S6 -1°; N4-C5-N7-N8 2°; C5-N7-N8-C9 116°, 0.048
- 4: C1-C2-N4-C5 177°; C2-N4-C5-S6 -2°; N4-C5-N7-N8 19°; C5-N7-N8-C9 96°, 0.258

CC(=O)NNC(=S)NC(C)(C)C

- 1: C1-C2-N4-N5 14°; C2-N4-N5-C6 -89°; N4-N5-C6-S7 164°; N5-C6-N8-C9 -177°; C6-N8-C9-C10 179°, 0.000
- 2: C1-C2-N4-N5 -16°; C2-N4-N5-C6 118°; N4-N5-C6-S7 167°; N5-C6-N8-C9 -177°; C6-N8-C9-C10 -62°, 0.011
- 3: C1-C2-N4-N5 174°; C2-N4-N5-C6 -142°; N4-N5-C6-S7 -12°; N5-C6-N8-C9 -2°; C6-N8-C9-C10 -64°, 0.028
- 4: C1-C2-N4-N5 173°; C2-N4-N5-C6 -130°; N4-N5-C6-S7 -13°; N5-C6-N8-C9 175°; C6-N8-C9-C10 63°; hydrogen bond N5-H···O3 2.07 Å, 0.063

CC(=O)NNC(=S)NC(C)=O

- 1: C1-C2-N4-N5 176°; C2-N4-N5-C6 -169°; N4-N5-C6-S7 0°; N5-C6-N8-C9 0°; C6-N8-C9-C10 178°; hydrogen bond N5-H···O11 1.89 Å, 0.000
- 2: C1-C2-N4-N5 -174°; C2-N4-N5-C6 169°; N4-N5-C6-S7 -1°; N5-C6-N8-C9 1°; C6-N8-C9-C10 178°; hydrogen bond N5-H···O11 1.88 Å, 0.003
- 3: C1-C2-N4-N5 20°; C2-N4-N5-C6 79°; N4-N5-C6-S7 -4°; N5-C6-N8-C9 -2°; C6-N8-C9-C10 -178°; hydrogen bond N5-H···O11 1.85 Å, 0.081
- 4: C1-C2-N4-N5 170°; C2-N4-N5-C6 143°; N4-N5-C6-S7 -158°; N5-C6-N8-C9 42°; C6-N8-C9-C10 163°; hydrogen bond N4-H···O11 1.87 Å, 0.259
- 5: C1-C2-N4-N5 -175°; C2-N4-N5-C6 159°; N4-N5-C6-S7 4°; N5-C6-N8-C9 -7°; C6-N8-C9-C10 1°, 0.336

CC(=O)NNC(=S)NS

- 1: C1-C2-N4-N5 176°; C2-N4-N5-C6 -166°; N4-N5-C6-S7 -4°; N5-C6-N8-S9 -3°; C6-N8-S9-H16 88°, 0.000
- 2: C1-C2-N4-N5 -176°; C2-N4-N5-C6 166°; N4-N5-C6-S7 0°; N5-C6-N8-S9 1°; C6-N8-S9-H16 86°, 0.001
- 3: C1-C2-N4-N5 20°; C2-N4-N5-C6 83°; N4-N5-C6-S7 -9°; N5-C6-N8-S9 -2°; C6-N8-S9-H16 87°, 0.101
- 4: C1-C2-N4-N5 20°; C2-N4-N5-C6 78°; N4-N5-C6-S7 -3°; N5-C6-N8-S9 0°; C6-N8-S9-H16 -91°, 0.106

CC(=O)NNC(=S)Nc1ccc(C)cc1

- 1: C1-C2-N4-N5 -167°; C2-N4-N5-C6 78°; N4-N5-C6-S7 23°; N5-C6-N8-C9 18°; C6-N8-C9-C10 47°, 0.000
- 2: C1-C2-N4-N5 -175°; C2-N4-N5-C6 159°; N4-N5-C6-S7 6°; N5-C6-N8-C9 7°; C6-N8-C9-C10 124°, 0.008
- 3: C1-C2-N4-N5 177°; C2-N4-N5-C6 -162°; N4-N5-C6-S7 -4°; N5-C6-N8-C9 4°; C6-N8-C9-C10 123°, 0.008
- 4: C1-C2-N4-N5 -16°; C2-N4-N5-C6 88°; N4-N5-C6-S7 -160°; N5-C6-N8-C9 -178°; C6-N8-C9-C10 -39°, 0.085
- 5: C1-C2-N4-N5 -174°; C2-N4-N5-C6 140°; N4-N5-C6-S7 10°; N5-C6-N8-C9 -175°; C6-N8-C9-C10 134°, 0.137

CC(=O)NNC(=S)Nc1ccccc1

- 1: C1-C2-N4-N5 -162°; C2-N4-N5-C6 73°; N4-N5-C6-S7 23°; N5-C6-N8-C9 18°; C6-N8-C9-C10 -137°, 0.000
- 2: C1-C2-N4-N5 -168°; C2-N4-N5-C6 78°; N4-N5-C6-S7 22°; N5-C6-N8-C9 19°; C6-N8-C9-C10 -137°, 0.009
- 3: C1-C2-N4-N5 -178°; C2-N4-N5-C6 171°; N4-N5-C6-S7 2°; N5-C6-N8-C9 4°; C6-N8-C9-C10 131°, 0.019
- 4: C1-C2-N4-N5 -16°; C2-N4-N5-C6 89°; N4-N5-C6-S7 -161°; N5-C6-N8-C9 -178°; C6-N8-C9-C10 -35°, 0.090
- 5: C1-C2-N4-N5 -17°; C2-N4-N5-C6 115°; N4-N5-C6-S7 171°; N5-C6-N8-C9 -177°; C6-N8-C9-C10 176°, 0.110